Geometry, calculated (isolated molecules, Å, at the energy minimum)

14
C5HClN4O2S
C -1.864 -0.985 -0.636
C -1.289 1.155 -0.742
C -2.783 -2.052 -0.965
S 1.337 -0.694 1.426
C 2.564 0.489 0.880
N -0.220 0.985 0.020
O 3.531 0.479 1.810
N -3.517 -2.907 -1.225
Cl -1.595 2.742 -1.287
H 4.243 1.042 1.478
N -2.160 0.222 -1.113
O 2.577 1.116 -0.132
N -0.808 -1.314 0.101
C -0.015 -0.278 0.385
SMILES: N#Cc1nc(Cl)nc(SC(=O)O)n1

15
C7H4N2O2
N -0.161 -0.959 1.217
O 2.579 1.850 -1.473
H 1.853 -0.663 1.600
C 2.555 1.047 -0.408
C -0.971 0.238 -0.694
H 1.680 1.864 -1.840
C -3.562 -1.636 0.806
C 1.211 0.445 -0.125
N 0.215 0.774 -0.949
H -4.531 -2.039 0.970
C -1.162 -0.630 0.389
H -1.793 0.490 -1.349
C -2.457 -1.187 0.634
C 1.025 -0.417 0.952
O 3.520 0.821 0.268
SMILES: C#Cc1cnc(C(=O)O)cn1

30
C13H14O3
H -1.611 -2.458 -1.139
H -2.546 4.229 1.454
C -0.434 -0.332 -2.229
C -2.023 3.297 -0.409
H 4.782 -2.562 1.313
H -2.613 -1.589 0.147
H -1.831 0.011 1.597
C -1.343 -0.370 -1.025
C -2.234 2.115 1.672
H 2.467 0.797 -1.131
C -1.694 2.110 -1.051
C -1.908 0.928 1.029
C -1.651 0.905 -0.344
C -2.297 3.304 0.954
C 3.928 -2.434 1.975
C 1.646 0.099 -1.192
H -0.118 -1.346 -2.485
C -1.883 -1.533 -0.647
H 3.847 -3.282 2.646
H 4.082 -1.517 2.540
H -1.472 2.124 -2.109
C 1.634 -1.017 -0.464
C 2.676 -2.324 1.161
H -2.426 2.113 2.736
H -0.962 0.088 -3.084
O 2.736 -1.238 0.355
H -2.059 4.218 -0.974
O 0.701 0.507 -2.073
H 0.862 -1.763 -0.421
O 1.743 -3.080 1.197
SMILES: C=C(CO/C=C/OC(C)=O)c1ccccc1

30
C13H14O3
C -1.028 1.783 -0.901
O -0.284 2.904 -1.359
H -0.893 0.942 -1.579
O 1.343 0.374 -1.321
H 0.139 3.255 1.012
H 1.748 -1.961 0.161
O 3.347 -0.524 -1.847
C 2.230 -0.652 -1.425
H 0.551 -1.951 -1.122
H 1.475 3.645 -1.994
C -1.651 -2.635 1.656
C -2.351 -2.010 0.632
H 2.818 1.689 -2.008
H -0.074 -2.426 3.100
C 1.619 -1.922 -0.920
H 0.100 2.005 2.375
C -0.115 2.261 1.348
C -2.038 -0.705 0.264
C 1.018 2.717 -1.685
C -1.022 0.002 0.915
H -1.892 -3.650 1.941
H -2.069 2.105 -0.958
C -0.684 1.384 0.515
C 1.789 1.628 -1.698
H -2.602 -0.235 -0.530
C -0.320 -0.645 1.939
H 0.494 -0.132 2.431
C -0.633 -1.945 2.309
H 2.128 -2.767 -1.369
H -3.144 -2.535 0.118
SMILES: C=C(CO/C=C\OC(C)=O)c1ccccc1

13
C4H4BrN3S
N -1.168 2.649 -0.639
Br 2.419 0.919 -0.724
H -2.105 0.235 1.315
C 0.608 1.225 -0.335
C -1.428 0.801 0.689
H -0.193 -2.367 -0.647
S 0.469 -1.079 1.281
N 0.094 2.318 -0.881
C -0.128 0.366 0.479
N -1.927 1.915 0.147
H 1.472 -1.734 -0.822
C 0.745 -2.162 -0.139
H 1.142 -3.086 0.276
SMILES: CSc1cnnnc1Br

28
C12H14OS
C -1.066 1.464 -0.687
H -1.401 2.498 -0.774
C 1.105 0.429 -1.463
C 3.238 1.254 -0.702
H -0.717 -5.281 -0.346
C 2.585 2.228 0.048
C 0.442 1.402 -0.718
C -1.626 0.873 0.581
C 2.495 0.354 -1.457
H 0.526 -0.276 -2.045
H 4.317 1.198 -0.698
H -2.634 2.602 1.239
H -1.560 -3.175 -1.074
H 2.995 -0.406 -2.040
H 3.157 2.931 0.636
O -1.599 -1.339 -0.249
H -0.161 -0.616 1.032
H -1.463 0.911 -1.539
H 0.691 3.051 0.631
C 1.197 2.297 0.041
C -0.611 -3.262 0.819
H -1.755 -0.910 1.768
H -0.299 -2.743 1.712
S -0.186 -4.970 0.842
C -2.390 1.566 1.426
H -2.789 1.112 2.323
C -1.248 -2.649 -0.182
C -1.243 -0.543 0.875
SMILES: C=C(CO/C=C/S)Cc1ccccc1